Distorted molecules: computed positions (Å), relaxed positions (Å), forces (eV/Å, ±0.009) and work on the way back, half of force times distance (eV); atoms in the order of the SMILES, hydrogens last

CC#CC[C@@H](CC=O)COC:

atom x y z x0 y0 z0 Fx Fy Fz work
C1 0.238 -0.299 -4.244 0.238 -0.299 -4.244 -0.011 -0.016 -0.006 0.000
C2 0.677 -0.278 -2.852 0.677 -0.278 -2.852 0.021 -0.003 -0.008 0.000
C3 1.048 -0.255 -1.704 1.048 -0.255 -1.704 0.028 -0.008 0.012 0.000
C4 1.464 -0.241 -0.302 1.464 -0.241 -0.302 -0.020 0.006 -0.032 0.000
C5 0.366 -0.733 0.651 0.366 -0.733 0.651 -0.062 0.019 -0.252 0.000
C6 0.907 -0.778 2.073 0.907 -0.778 2.073 -0.027 0.039 0.044 0.000
C7 0.046 -1.522 3.053 0.046 -1.522 3.053 -0.059 -0.036 0.008 0.000
O8 -0.958 -2.131 2.769 -0.958 -2.131 2.769 0.049 0.036 0.006 0.000
C9 -0.872 0.140 0.558 -0.872 0.140 0.558 -0.884 0.312 -2.894 0.000
O10 -0.537 1.447 0.989 -0.537 1.447 0.989 -0.129 -0.308 -0.257 0.000
C11 -1.629 2.326 0.857 -1.629 2.326 0.857 -0.032 0.063 0.039 0.000
H12 0.708 -1.117 -4.787 0.708 -1.117 -4.787 0.001 0.002 0.004 0.000
H13 -0.841 -0.430 -4.306 -0.841 -0.430 -4.306 0.001 0.003 0.002 0.000
H14 0.495 0.632 -4.745 0.495 0.632 -4.745 0.003 0.012 -0.004 0.000
H15 2.349 -0.868 -0.184 2.349 -0.868 -0.184 0.008 -0.014 0.002 0.000
H16 1.748 0.774 -0.019 1.748 0.774 -0.019 0.005 0.011 0.004 0.000
H17 0.067 -1.741 0.354 0.067 -1.741 0.354 -0.003 0.020 0.009 0.000
H18 1.890 -1.260 2.102 1.890 -1.260 2.102 0.004 -0.005 -0.019 0.000
H19 1.061 0.232 2.460 1.061 0.232 2.460 0.003 -0.001 0.006 0.000
H20 0.399 -1.496 4.100 0.399 -1.496 4.100 0.003 0.001 -0.009 0.000
H21 -1.291 0.174 -0.688 -1.221 0.168 -0.480 1.164 -0.124 3.542 0.409
H22 -1.672 -0.269 1.180 -1.672 -0.269 1.180 -0.096 0.035 -0.198 0.000
H23 -2.485 1.982 1.446 -2.485 1.982 1.446 0.006 0.004 -0.011 0.000
H24 -1.310 3.299 1.221 -1.310 3.299 1.221 0.002 -0.011 0.009 0.000
H25 -1.937 2.415 -0.189 -1.937 2.415 -0.189 0.022 -0.035 0.002 0.000

Sum of the work: 0.409 eV. Energy above the relaxed shape: 0.505 eV

CC(C)(C)/C=N/OC(=O)CN:

atom x y z x0 y0 z0 Fx Fy Fz work
C1 2.737 0.948 0.337 2.748 0.992 0.338 -0.168 0.831 0.613 0.018
C2 1.479 0.337 0.983 1.497 0.368 0.964 0.263 1.762 0.064 0.029
C3 1.522 -1.122 0.813 1.522 -1.144 0.791 -0.417 -1.910 -1.091 0.033
C4 1.431 0.739 2.479 1.442 0.726 2.453 0.202 -0.561 -1.112 0.019
C5 0.295 0.980 0.304 0.301 0.989 0.305 1.348 1.893 1.414 0.013
N6 -0.557 0.289 -0.261 -0.559 0.280 -0.307 -2.099 -1.731 -1.680 0.049
O7 -1.579 1.111 -0.844 -1.574 1.127 -0.827 0.324 0.722 0.517 0.011
C8 -2.574 0.451 -1.497 -2.543 0.448 -1.508 0.770 -0.319 -0.043 0.013
O9 -3.447 1.096 -1.998 -3.439 1.088 -1.978 -0.022 -0.034 0.158 0.002
C10 -2.410 -1.049 -1.591 -2.419 -1.062 -1.620 -1.400 0.048 -2.473 0.042
N11 -3.531 -1.666 -2.343 -3.498 -1.678 -2.359 2.093 0.102 -1.100 0.043
H12 3.646 0.596 0.818 3.639 0.611 0.838 -0.018 -0.161 0.109 0.000
H13 2.795 0.719 -0.711 2.817 0.747 -0.720 -0.030 -0.179 -0.499 -0.001
H14 2.723 2.043 0.444 2.741 2.078 0.440 0.028 -0.263 -0.072 -0.004
H15 0.629 -1.602 1.217 0.642 -1.607 1.235 0.080 -0.039 0.105 0.002
H16 1.565 -1.436 -0.263 1.553 -1.420 -0.262 -0.038 0.447 0.831 0.004
H17 2.400 -1.548 1.286 2.408 -1.548 1.281 0.107 -0.003 0.214 0.000
H18 0.569 0.332 2.966 0.561 0.292 2.925 -0.478 -0.326 0.275 0.003
H19 1.424 1.798 2.606 1.414 1.807 2.599 0.003 0.821 0.003 0.004
H20 2.323 0.350 2.925 2.328 0.340 2.957 0.466 -0.219 0.507 0.010
H21 0.169 2.077 0.382 0.180 2.070 0.360 0.211 -0.498 -0.144 0.004
H22 -1.474 -1.297 -2.099 -1.463 -1.297 -2.085 -0.107 0.204 0.110 0.000
H23 -2.364 -1.488 -0.655 -2.365 -1.481 -0.617 0.174 -0.678 1.893 0.034
H24 -4.394 -1.457 -1.920 -4.381 -1.453 -1.920 -1.063 0.435 0.486 -0.006
H25 -3.536 -1.259 -3.293 -3.551 -1.271 -3.285 -0.230 -0.344 0.912 0.007

Sum of the work: 0.328 eV. Energy above the relaxed shape: 0.324 eV